Enthalpies of isomers (computed, gas phase, 298.15 K):

**C13H15NO (±1 kJ/mol)**

| isomer | ΔH relative to the lowest isomer listed (kJ/mol) |
| --- | --- |
| C#CC/N=C(\CCc1ccccc1)OC | 0 |
| C#CC/N=C(/CCc1ccccc1)OC | 20 |

**C9H9NO2S (±2 kJ/mol)**

| isomer | ΔH relative to the lowest isomer listed (kJ/mol) |
| --- | --- |
| NC(=O)CC(=O)c1cccc(S)c1 | 0 |
| NC(=O)c1cccc(C(=O)CS)c1 | 6 |
| O=Cc1cccc(C(=O)NCS)c1 | 37 |
| O=CCC(=O)Nc1cccc(S)c1 | 44 |
| O=CCNC(=O)c1cccc(S)c1 | 47 |
| O=C[C@H](S)NC(=O)c1ccccc1 | 48 |
| O=C(S)CCC(=O)c1ccncc1 | 66 |
| CS(=O)(=O)c1c[nH]c2ccccc12 | 69 |
| CS(=O)(=O)Cc1cccc(C#N)c1 | 98 |
| O=[N+]([O-])c1cccc(/C=C/CS)c1 | 359 |
| O=[N+]([O-])C/C=C/c1cccc(S)c1 | 360 |
| CS/C=C/c1cccc([N+](=O)[O-])c1 | 363 |

**C10H19NS (±0.9 kJ/mol)**

| isomer | ΔH relative to the lowest isomer listed (kJ/mol) |
| --- | --- |
| C1CC[C@H]2SCCCC[C@H]2NC1 | 0 |
| C1CC[C@H]2SCCCC[C@@H]2NC1 | 3 |

**C8H14O2 (±0.8 kJ/mol)**

| isomer | ΔH relative to the lowest isomer listed (kJ/mol) |
| --- | --- |
| C[C@H]1CC[C@H](O)[C@@H](C=O)C1 | 0 |
| C[C@H]1CC[C@@H](O)[C@@H](C=O)C1 | 1 |
| C[C@H]1CC[C@H](O)[C@H](C=O)C1 | 6 |
| C[C@H]1CC[C@@H](O)[C@H](C=O)C1 | 7 |

**C7H11NO3 (±0.9 kJ/mol)**

| isomer | ΔH relative to the lowest isomer listed (kJ/mol) |
| --- | --- |
| CN(/C=C/CC(=O)O)CC=O | 0 |
| CN(/C=C\CC(=O)O)CC=O | 12 |

**C7H9F (±1.5 kJ/mol)**

| isomer | ΔH relative to the lowest isomer listed (kJ/mol) |
| --- | --- |
| FCC1C=CCC=C1 | 0 |
| C#C[C@H]1CCC[C@@H]1F | 68 |

**C15H16 (±1 kJ/mol)**

| isomer | ΔH relative to the lowest isomer listed (kJ/mol) |
| --- | --- |
| C#CC[C@H]1C[C@@H]1/C=C\c1ccc(C)cc1 | 0 |
| C#CC[C@H]1C[C@H]1/C=C/c1ccc(C)cc1 | 1 |
| C#CC[C@H]1C[C@@H]1/C=C/c1ccc(C)cc1 | 1 |
| C#CC[C@H]1C[C@H]1/C=C\c1ccc(C)cc1 | 5 |

**C12H11NO (±1 kJ/mol)**

| isomer | ΔH relative to the lowest isomer listed (kJ/mol) |
| --- | --- |
| CC(=O)c1cccc(/C=C/CC#N)c1 | 0 |
| CC(=O)c1cccc(/C=C\CC#N)c1 | 7 |